Calculated enthalpies of homolysis (isolated molecules, 298.15 K, machine-learned potential, ±0.5 kcal/mol)

**CC(=O)CC(C)C(C)(C)C**

bond: radicals formed, enthalpy of homolysis (kcal/mol)
- C-C: [CH2]C(C)=O + C[CH]C(C)(C)C, 81.1
- C-C: C[CH]CC(C)=O + C[C](C)C (tert-butyl radical), 82.7
- C-C: C[C]=O (acetyl radical) + [CH2]C(C)C(C)(C)C, 83.2
- C-C: [CH3] (methyl radical) + CC(C[C]=O)C(C)(C)C, 84.3
- C-C: C[C](C)C(C)CC(C)=O + [CH3] (methyl radical), 85.7
- C-C: CC(=O)C[CH]C(C)(C)C + [CH3] (methyl radical), 86.9
- C-H: CC(=O)[CH]C(C)C(C)(C)C + [H] (hydrogen atom), 90.8
- C-H: C[C](CC(C)=O)C(C)(C)C + [H] (hydrogen atom), 96.5
- C-H: [CH2]C(=O)CC(C)C(C)(C)C + [H] (hydrogen atom), 96.5
- C-H: [CH2]C(C)(C)C(C)CC(C)=O + [H] (hydrogen atom), 101.2
- C-H: [CH2]C(CC(C)=O)C(C)(C)C + [H] (hydrogen atom), 101.3

**CC(=O)CC(C)C(C)=O**

- C-C: [CH2]C(C)=O + C[CH]C(C)=O, 76.6
- C-C: CC(=O)[CH]CC(C)=O + [CH3] (methyl radical), 82.8
- C-C: C[CH]CC(C)=O + C[C]=O (acetyl radical), 84.0
- C-C: [CH3] (methyl radical) + CC(=O)C(C)C[C]=O, 85.9
- C-C: CC(=O)CC(C)[C]=O + [CH3] (methyl radical), 86.0
- C-C: C[C]=O (acetyl radical) + [CH2]C(C)C(C)=O, 86.7
- C-H: C[C](CC(C)=O)C(C)=O + [H] (hydrogen atom), 90.3
- C-H: CC(=O)[CH]C(C)C(C)=O + [H] (hydrogen atom), 93.3
- C-H: [CH2]C(=O)CC(C)C(C)=O + [H] (hydrogen atom), 96.5
- C-H: [CH2]C(=O)C(C)CC(C)=O + [H] (hydrogen atom), 96.7
- C-H: [CH2]C(CC(C)=O)C(C)=O + [H] (hydrogen atom), 101.3